## Computed bonds broken and formed (gas phase, 298.15 K, bond dissociation enthalpies in kcal/mol, ±0.5 kcal/mol)

CN(C)COc1ccccc1 + Br (hydrogen bromide) -> Brc1ccccc1 (bromobenzene) + CN(C)CO; broken C-O in CN(C)COc1ccccc1 101.2, Br-H in Br (hydrogen bromide) 87.2; formed C-Br in Brc1ccccc1 (bromobenzene) 82.1, O-H in CN(C)CO 104.8; ΔH 188.4 - 186.9 = 1.5 kcal/mol